Tautomers, computed (isolated molecules, 298.15 K, ±0.016 to 0.04 eV)

| tautomer A | tautomer B | ΔH (A to B) (eV) | ΔG (A to B) (eV) |
| --- | --- | --- | --- |
| C=C(O)c1cscc1C(C)(C)C | CC(=O)c1cscc1C(C)(C)C | -0.563 | -0.546 |
| C=CC(Cl)OC(=C)O | C=CC(Cl)OC(C)=O | -1.113 | -1.143 |
| C=C(O)Nc1ccc(N(C)C)nn1 | CC(=O)Nc1ccc(N(C)C)nn1 | -0.984 | -1.028 |
| CC(=O)N=c1ccc(N(C)C)n[nH]1 | CC(=O)Nc1ccc(N(C)C)nn1 | -0.178 | -0.212 |
| C=C(O)N=c1ccc(N(C)C)n[nH]1 | CC(=O)Nc1ccc(N(C)C)nn1 | -1.229 | -1.291 |
| CC(O)=Nc1ccc(N(C)C)nn1 | CC(=O)Nc1ccc(N(C)C)nn1 | -0.200 | -0.241 |
| NC(=O)COC1=CC=CC(=O)C1 | NC(=O)COc1cccc(O)c1 | -0.644 | -0.616 |
| N=C(O)COC1=CC=CC(=O)C1 | NC(=O)COc1cccc(O)c1 | -1.173 | -1.161 |
| NC(O)=COC1=CC=CC(=O)C1 | NC(=O)COc1cccc(O)c1 | -1.691 | -1.668 |
| N=C(O)COc1cccc(O)c1 | NC(=O)COc1cccc(O)c1 | -0.532 | -0.550 |
| C#CC1=C(O)OC(=C(N)O)C1 | C#CC1CC(C(N)=O)OC1=O | -1.773 | -1.757 |
| C#CC1=C(O)OC(C(=N)O)C1 | C#CC1CC(C(N)=O)OC1=O | -1.233 | -1.237 |
| C#CC1=C(O)OC(C(N)=O)C1 | C#CC1CC(C(N)=O)OC1=O | -0.680 | -0.672 |
| C#CC1CC(C(=N)O)OC1=O | C#CC1CC(C(N)=O)OC1=O | -0.565 | -0.574 |
| CS(=O)(=O)C(O)C1CCCCC1Oc1cncc(C(=N)O)c1 | CS(=O)(=O)C(O)C1CCCCC1Oc1cncc(C(N)=O)c1 | -0.677 | -0.664 |